Reaction energies (calculated, gas phase, 298.15 K, ±0.03 eV):

reaction	type	reaction enthalpy (eV)
N#CCC=CC=C[SiH3] + methane (C) = C=C[SiH3] + CC=CCC#N	exchange of groups with methane	0.392
N#CCC=CC=C[SiH3] + ethylene (C=C) = N#CCC1C=CC([SiH3])CC1	Diels-Alder reaction with ethylene	-1.674
N#CCC=CC=C[SiH3] + hydrogen bromide (Br) = N#CCC=CCC([SiH3])Br	addition of hydrogen bromide to the C=C bond	-0.475
N#CCC=CC=C[SiH3] + hydrogen bromide (Br) = N#CCC(Br)CC=C[SiH3]	addition of hydrogen bromide to the C=C bond	-0.534
N#CCC=CC=Cc1cccs1 + bromine (BrBr) = N#CCC(Br)C(Br)C=Cc1cccs1	addition of bromine to the C=C bond	-0.978
N#CCC=CC=Cc1cccs1 + methane (C) = 2-vinylthiophene (C=Cc1cccs1) + CC=CCC#N	exchange of groups with methane	0.407
N#CCC=CC=Cc1cccs1 + nitric acid (O[N+](=O)[O-]) = N#CCC=CC=Cc1sccc1[N+](=O)[O-] + water (O)	nitration of the aromatic ring with nitric acid	-1.154
N#CCC=CC=Cc1cccs1 + hydrogen ([H][H]) = N#CCCCC=Cc1cccs1	hydrogenation of the C=C bond	-1.097
N#Cc1ccc(C=CC=CC(N)=O)cc1 + ethylene (C=C) = N#Cc1ccc(C2C=CC(C(N)=O)CC2)cc1	Diels-Alder reaction with ethylene	-1.493
N#Cc1ccc(C=CC=CC(N)=O)cc1 + chlorine (ClCl) = N#Cc1ccc(C=CC=CC(N)=O)c(Cl)c1 + hydrogen chloride (Cl)	chlorination of the aromatic ring	-1.187
N#Cc1ccc(C=CC=CC(N)=O)cc1 + 1,3-butadiene (C=CC=C) = N#Cc1ccc(C=CC2CC=CCC2C(N)=O)cc1	Diels-Alder reaction with 1,3-butadiene	-1.499
N#Cc1ccc(C=CC=CC(N)=O)cc1 + water (O) = NC(=O)C=CC=Cc1ccc(C(N)=O)cc1	addition of water to the C≡N bond	-0.765
N#Cc1ccc(C=CC=COC(F)(F)F)cc1 + water (O) = N#Cc1ccc(C=CC(O)COC(F)(F)F)cc1	addition of water to the C=C bond	-0.268
N#Cc1ccc(C=CC=COC(F)(F)F)cc1 + 1,3-butadiene (C=CC=C) = N#Cc1ccc(C2CC=CCC2C=COC(F)(F)F)cc1	Diels-Alder reaction with 1,3-butadiene	-1.468
N#Cc1ccc(C=CC=COC(F)(F)F)cc1 + ethylene (C=C) = N#Cc1ccc(C2C=CC(OC(F)(F)F)CC2)cc1	Diels-Alder reaction with ethylene	-1.657
N#Cc1ccc(C=CC=COC(F)(F)F)cc1 + 1,3-butadiene (C=CC=C) = N#Cc1ccc(C=CC2CC=CCC2OC(F)(F)F)cc1	Diels-Alder reaction with 1,3-butadiene	-1.652
NC(=O)C=CC=CB(O)O + hydrogen chloride (Cl) = NC(=O)C=CC(Cl)CB(O)O	addition of hydrogen chloride to the C=C bond	-0.380
NC(=O)C=CC=CB(O)O + bromine (BrBr) = NC(=O)C=CC(Br)C(Br)B(O)O	addition of bromine to the C=C bond	-0.885
NC(=O)C=CC=CB(O)O + ethylene (C=C) = NC(=O)C1C=CC(B(O)O)CC1	Diels-Alder reaction with ethylene	-1.624
NC(=O)C=CC=CB(O)O + methane (C) = C=CB(O)O + CC=CC(N)=O	exchange of groups with methane	0.409
NC(=O)C=CC=CC=O + hydrogen ([H][H]) = NC(=O)C=CCCC=O	hydrogenation of the C=C bond	-0.964
NC(=O)C=CC=CC=O + hydrogen bromide (Br) = NC(=O)C(Br)CC=CC=O	addition of hydrogen bromide to the C=C bond	-0.464
NC(=O)C=CC=CC=O + hydrogen bromide (Br) = NC(=O)C=CC(Br)CC=O	addition of hydrogen bromide to the C=C bond	-0.401
NC(=O)C=CC=CC=O + hydrogen peroxide (OO) = NC(=O)C=CC=CC(=O)O + water (O)	oxidation of the C(=O)-H group with hydrogen peroxide	-3.778
NC(=O)C=CC=COc1ccccc1 + hydrogen chloride (Cl) = NC(=O)C=CCC(Cl)Oc1ccccc1	addition of hydrogen chloride to the C=C bond	-0.455
NC(=O)C=CC=COc1ccccc1 + water (O) = ammonia (N) + O=C(O)C=CC=COc1ccccc1	hydrolysis of the C(=O)-N bond	0.033
NC(=O)C=CC=COc1ccccc1 + hydrogen ([H][H]) = NC(=O)CCC=COc1ccccc1	hydrogenation of the C=C bond	-1.035
NC(=O)C=CC=COc1ccccc1 + nitric acid (O[N+](=O)[O-]) = NC(=O)C=CC=COc1cccc([N+](=O)[O-])c1 + water (O)	nitration of the aromatic ring with nitric acid	-1.280
NC=CC=CB(O)O + bromine (BrBr) = NC(Br)C(Br)C=CB(O)O	addition of bromine to the C=C bond	-0.980
NC=CC=CB(O)O + water (O) = NCC(O)C=CB(O)O	addition of water to the C=C bond	-0.041
NC=CC=CB(O)O + bromine (BrBr) = NC=CC(Br)C(Br)B(O)O	addition of bromine to the C=C bond	-0.982
NC=CC=CB(O)O + ethylene (C=C) = NC1C=CC(B(O)O)CC1	Diels-Alder reaction with ethylene	-1.324